## Calculated bonds broken and formed (gas phase, 298.15 K, bond dissociation enthalpies in kJ/mol, from a machine-learned potential, ±2 kJ/mol)

Cc1ccc(CF)cc1 + N -> NCc1ccc(CF)cc1 + [H][H]: ΔH 82 kJ/mol
  broken: C-H in Cc1ccc(CF)cc1 373, N-H in N 449
  formed: C-N in NCc1ccc(CF)cc1 305, H-H in [H][H] 435

ClCc1ccc(Cl)cc1 + CCl -> Cc1ccc(Cl)cc1 + ClCCl: ΔH 8 kJ/mol
  broken: C-C in ClCc1ccc(Cl)cc1 423, C-Cl in CCl 350
  formed: C-C in Cc1ccc(Cl)cc1 435, C-Cl in ClCCl 330